## Chair cut from potassium bromide, K12Br12, computed

Root-mean-square spreads of the atoms along three axes (Å): as cut 4.6 × 2.8 × 2.4, relaxed 3.4 × 2.8 × 1.8

Energy released: 8.0 eV, ±2%

As cut (Å):
K -3.17 -3.18 -6.38
Br -3.22 -3.22 -3.21
K -3.21 -3.19 -0.01
Br -3.17 -3.19 3.18
K -3.22 -3.23 6.40
Br -3.21 0.03 -0.00
K -3.22 0.05 3.20
Br -3.21 0.01 6.39
K -3.16 3.19 -6.41
Br -3.19 3.20 -3.20
K -3.20 3.22 0.00
Br -3.19 3.21 3.18
K -3.18 3.18 6.43
Br -0.00 -3.16 -0.02
K -0.01 0.01 0.03
Br 0.02 3.19 -0.02
K 3.18 -3.17 -6.42
Br 3.21 -3.16 -3.19
K 3.21 -3.16 0.01
Br 3.20 0.03 -0.00
Br 3.19 3.20 -9.58
K 3.18 3.21 -6.37
Br 3.21 3.18 -3.18
K 3.23 3.21 0.01

Relaxed (Å):
K (-0.03, -5.25, -2.66); Br (-2.95, -5.29, -3.26); K (-3.66, -3.18, -1.17); Br (-4.62, -3.08, 1.87); K (-1.73, -3.23, 2.76); Br (-3.25, -0.02, -1.18); K (-4.30, 0.03, 1.80); Br (-1.17, -0.18, 2.85); K (-0.04, 6.16, -1.38); Br (-2.34, 5.23, -3.17); K (-3.20, 3.11, -1.02); Br (-4.18, 3.19, 1.98); K (-1.33, 2.89, 3.02); Br (-0.23, -3.43, 0.01); K (-0.19, -0.07, -0.33); Br (-0.05, 3.39, 0.20); K (2.83, -1.30, -3.49); Br (2.98, -4.31, -2.82); K (2.90, -3.35, 0.11); Br (3.19, -0.33, -0.49); Br (0.72, 0.94, -3.45); K (-0.10, 3.69, -4.66); Br (2.25, 5.20, -3.20); K (2.57, 2.63, -1.46)


## Giraffe cut from table salt, Na32Cl32

Root-mean-square spreads of the atoms along three axes (Å): as cut 7.5 × 4.7 × 1.8, relaxed 7.4 × 3.3 × 1.8

Energy released: 12.2 eV, ±2%


## Wagon cut from copper, Cu54

Root-mean-square spreads of the atoms along three axes (Å): as cut 4.2 × 3.9 × 1.6, relaxed 3.1 × 2.4 × 1.7

Energy released: 27.0 eV, error not measured